Torsional energies of c1coc([C@@H]2CN2)c1, computed (isolated molecules, the rest relaxed at each angle, atoms numbered as in the SMILES, hydrogens last, ±0.004 eV):

O3-C4-C5-C6 angle (degrees)  torsional energy (eV)
0                            0.041
30                           0.000
60                           0.043
90                           0.111
120                          0.101
150                          0.054
180                          0.057
210                          0.077
240                          0.074
270                          0.073
300                          0.099
330                          0.096